## Geometry, computed (gas phase, Å, at the energy minimum)

### CCO[C@H]1[C@@H]2c3nc[nH]c3CCC[C@H]2CC[C@H]1C(C)C, C17H28N2O

Rotational constants (GHz): 0.441, 0.248, 0.235

48
CCO[C@H]1[C@@H]2c3nc[nH]c3CCC[C@H]2CC[C@H]1C(C)C C17H28N2O
C -0.4830 -2.1647 2.0123
C -1.7568 1.5295 0.3936
C -0.3515 1.3042 0.9805
H 0.0754 3.8989 1.8178
H -0.2563 -1.6304 -0.6557
H 1.2318 2.1271 3.9706
H 0.3381 0.3958 -4.1110
H -0.9590 1.2907 3.0238
N 3.2852 -0.7768 -2.3947
H 0.7551 -2.5100 -3.2877
H -2.4974 1.3989 1.1849
H -1.9913 0.0168 -3.3095
C -0.8119 0.2248 -1.5433
C 1.1551 1.6374 2.9992
C 1.1345 -1.5103 -3.5209
H -0.4879 3.7105 3.4775
H 0.9948 -0.3427 1.3180
H 0.3368 -2.0035 2.7226
H 3.8992 -0.9672 -3.1652
C -2.0758 0.5839 -0.7699
H 1.7902 -1.6229 -4.3870
H -1.2870 -3.8663 3.0484
H -0.2931 1.1555 -1.8041
H 4.6579 -0.0132 -0.9419
C 3.6416 -0.2692 -1.1857
C -0.0417 -0.6057 -3.8932
C -1.6251 -2.9040 2.6662
H -1.6170 3.5159 2.1405
H -2.4246 -3.0760 1.9476
H -2.5231 -0.3363 -0.3887
H -1.5147 -1.5103 -2.6019
C 1.9246 -0.9862 -2.3717
H 1.3964 0.5854 3.1402
C 1.5235 -0.5873 -1.1244
H -2.0270 -2.3219 3.4935
H 1.9155 2.0660 2.3431
C -0.5947 3.3256 2.4631
H -1.8360 2.5626 0.0518
O -0.9671 -0.9188 1.5575
N 2.6050 -0.1385 -0.3925
C 0.1120 -0.5974 -0.6199
C -0.2386 1.8421 2.4123
H -0.4815 -0.9860 -4.8178
C 0.0224 -0.1644 0.8586
H -0.0782 -2.7487 1.1768
H 0.3812 1.8467 0.3701
H -2.8052 1.0455 -1.4385
C -1.1509 -0.5055 -2.8449

### CC(=O)[C@H]1CCC[C@@H](Sc2ccco2)[C@H]1S(N)(=O)=O, C12H17NO4S2

Rotational constants (GHz): 0.631, 0.246, 0.220

36
CC(=O)[C@H]1CCC[C@@H](Sc2ccco2)[C@H]1S(N)(=O)=O C12H17NO4S2
H -1.2686 1.8406 1.9694
N -1.4828 0.8838 2.2219
C 0.6551 -0.3001 0.9191
H 1.0083 -0.1162 1.9343
S 1.2412 2.4530 0.3934
C -2.2831 3.7329 -0.3610
H -3.2305 3.9082 0.1138
H 0.9495 -1.2724 -2.8866
H 0.8956 -3.0726 -1.1571
H -1.1557 0.5941 3.1316
C 1.0587 -1.7287 0.5246
H -0.1145 -4.5909 2.1906
C -1.8296 3.9133 -1.6253
H 0.8041 -4.6124 0.6679
S -1.1531 -0.1848 1.0453
C -0.1949 3.0658 -0.3559
O -1.6837 0.3562 -0.1649
H -2.3939 4.3005 -2.4543
H -0.0338 0.6297 -1.7201
O -1.3060 3.2296 0.4332
H 2.1572 -1.7217 0.5284
C 1.2830 -1.0770 -1.8673
C 1.0077 0.3883 -1.5211
C 0.1076 -4.0398 1.2827
O 1.0253 -2.4358 2.7815
C 0.6140 -2.0518 -0.8982
H 2.3967 0.5115 0.0933
H -0.8004 -3.8828 0.7036
H 2.3627 -1.2550 -1.8474
H 1.6251 1.0385 -2.1424
C 1.3240 0.6768 -0.0574
O -1.5962 -1.4582 1.5207
H 0.2307 3.4921 -2.4383
C 0.7191 -2.7183 1.6438
H -0.4724 -1.9856 -0.9820
C -0.4666 3.4891 -1.6198